Computed tautomers (isolated molecules, 298.15 K, ±0.7 kcal/mol)

tautomer A: tautomer B | ΔH (A to B) (kcal/mol) | ΔG (A to B) (kcal/mol)
- CC(C)c1cnc(S(=O)(=O)Nc2ccsc2)[nH]1: CC(C)c1c[nH]c(S(=O)(=O)Nc2ccsc2)n1 | -0.7 | -0.6
- CC(C)=C1C=C(C#N)C(F)=CN1: CC(C)c1cc(C#N)c(F)cn1 | -23.6 | -22.2
- CC(C)c1cc(C(C)CN=O)c2cncnc2c1C(C)C: CC(C)c1cc(C(C)C=NO)c2cncnc2c1C(C)C | -16.8 | -16.0